Bonds broken and formed, calculated (isolated molecules, 298.15 K, bond dissociation enthalpies in kcal/mol, from a machine-learned potential, ±0.5 kcal/mol)

CC(=O)OC(C)C + water, O -> CC(C)OC(=O)CO + hydrogen, [H][H]: ΔH 21.8 kcal/mol
  broken: C-H in CC(=O)OC(C)C 98.5, O-H in water, O 118.6
  formed: C-O in CC(C)OC(=O)CO 91.2, H-H in hydrogen, [H][H] 104.1

CCCOC(=O)c1cccc(C(C)=O)c1 + methane, C -> CCCOC(C)=O + acetophenone, CC(=O)c1ccccc1: ΔH 5.7 kcal/mol
  broken: C-C in CCCOC(=O)c1cccc(C(C)=O)c1 107.6, C-H in methane, C 104.7
  formed: C-C in CCCOC(C)=O 93.9, C-H in acetophenone, CC(=O)c1ccccc1 112.7

O=[N+]([O-])c1cccnc1Cl + bromine, BrBr -> hydrogen bromide, Br + O=[N+]([O-])c1cc(Br)cnc1Cl: ΔH -7.8 kcal/mol
  broken: H-C in O=[N+]([O-])c1cccnc1Cl 115.0, Br-Br in bromine, BrBr 46.0
  formed: H-Br in hydrogen bromide, Br 87.2, C-Br in O=[N+]([O-])c1cc(Br)cnc1Cl 81.6